**Bonds broken and formed (computed, gas phase, 298.15 K, bond dissociation enthalpies in kJ/mol, ±2 kJ/mol)**

COC(=O)CSCO + CCl → COC(=O)CSC + OCCl
Broken: S-C in COC(=O)CSCO 315.3, C-Cl in CCl 349.7
Formed: S-C in COC(=O)CSC 314.7, C-Cl in OCCl 348.1
ΔH = 665.0 - 662.8 = 2.2 kJ/mol